Electron affinities of radicals, computed (gas phase, 298.15 K, ±0.03 eV)

radical	anion	electron affinity (eV)
COc1ccc([CH]C(=O)OC(C)C)cc1	COc1ccc([CH-]C(=O)OC(C)C)cc1	1.816